**Binding of pairs of molecules, calculated (gas phase, best geometry found, against the relaxed molecules far apart, ±0.4 kJ/mol)**

| pair | binding energy (kJ/mol) | closest contact |
| --- | --- | --- |
| fluorobenzene (Fc1ccccc1) with hydrogen peroxide (OO) | 19 | F···H 1.96 Å |
| OB(O)/C=C/F with water (O) | 27 | H···O 2.06 Å |